# Molecules in contact (computed, gas phase, best geometry found, against the relaxed molecules far apart, from a machine-learned potential, ±0.1 kcal/mol)

pair: interaction energy (kcal/mol) | closest contact
- CN(C)CO with bromomethane, CBr: -3.9 | O···H 2.45 Å
- aniline, Nc1ccccc1 with ethylene glycol, OCCO: -8.0 | N···H 1.97 Å